Computed effects of one substituent (gas phase)

Length of the C-C bond:

substituent: molecule | length of the C-C bond (Å)
- carboxy: CC(C)(C)CC(=O)C(=O)O | 1.493
- H: CC(C)(C)CC=O | 1.504
- fluoromethyl: CC(C)(C)CC(=O)CF | 1.505
- hydroxy: CC(C)(C)CC(=O)O | 1.505
- methylthio: CSC(=O)CC(C)(C)C | 1.510
- aminomethyl: CC(C)(C)CC(=O)CN | 1.512
- vinyl: C=CC(=O)CC(C)(C)C | 1.514
- dimethylamino: CN(C)C(=O)CC(C)(C)C | 1.521

substituent: molecule | length of the C-C bond (Å)
- cyano: CC(C)(C)CC(=O)OCC#N | 1.499
- methoxycarbonyl: COC(=O)COC(=O)CC(C)(C)C | 1.500
- carbamoyl: CC(C)(C)CC(=O)OCC(N)=O | 1.500
- ethynyl: C#CCOC(=O)CC(C)(C)C | 1.502
- phenyl: CC(C)(C)CC(=O)OCc1ccccc1 | 1.502
- 2-oxopropyl: CC(=O)CCOC(=O)CC(C)(C)C | 1.503
- aminomethyl: CC(C)(C)CC(=O)OCCN | 1.504
- isopropyl: CC(C)COC(=O)CC(C)(C)C | 1.505

Length of the C=O bond:

substituent: molecule | length of the C=O bond (Å)
- vinyl: C#Cc1cccc(NC(=O)CC=C)c1 | 1.215
- fluoro: C#Cc1cccc(NC(=O)CF)c1 | 1.215
- phenyl: C#Cc1cccc(NC(=O)Cc2ccccc2)c1 | 1.216
- cyclopropyl: C#Cc1cccc(NC(=O)CC2CC2)c1 | 1.216
- mercapto: C#Cc1cccc(NC(=O)CS)c1 | 1.216
- isopropyl: C#Cc1cccc(NC(=O)CC(C)C)c1 | 1.216
- bromo: C#Cc1cccc(NC(=O)CBr)c1 | 1.216
- formyl: C#Cc1cccc(NC(=O)CC=O)c1 | 1.217